Computed conformers (isolated molecules, atoms numbered as in the SMILES, hydrogens last, machine-learned potential, ±0.4 kJ/mol)

**CO[C@@]1(O[C@@H]2CCCCO2)CNCC[C@H]1[Si](C)(C)C**

conformer: shape | energy above the lowest (kJ/mol)
1: C1-O2-C3-O4 -65°; O2-C3-O4-C5 -49°; C3-O4-C5-C6 -131°; C14-C15-Si16-C17 -146°; O2 on C3 equatorial; O4 on C3 axial; Si16 on C15 axial; O4 on C5 axial | 0.00
2: C1-O2-C3-O4 -98°; O2-C3-O4-C5 38°; C3-O4-C5-C6 -167°; C14-C15-Si16-C17 -142°; O2 on C3 axial; O4 on C3 equatorial; Si16 on C15 equatorial; O4 on C5 equatorial | 8.50
3: C1-O2-C3-O4 -94°; O2-C3-O4-C5 38°; C3-O4-C5-C6 -170°; C14-C15-Si16-C17 44°; O2 on C3 axial; O4 on C3 equatorial; Si16 on C15 equatorial; O4 on C5 equatorial | 10.51
4: C1-O2-C3-O4 -69°; O2-C3-O4-C5 -176°; C3-O4-C5-C6 -160°; C14-C15-Si16-C17 151°; O2 on C3 axial; O4 on C3 equatorial; Si16 on C15 equatorial; O4 on C5 equatorial | 14.24
5: C1-O2-C3-O4 64°; O2-C3-O4-C5 61°; C3-O4-C5-C6 -152°; C14-C15-Si16-C17 169° | 22.19

**CO/C(CCC(=O)O)=N/O**

1: C1-O2-C3-C4 -178°; O2-C3-C4-C5 97°; C3-C4-C5-C6 -179°; C4-C5-C6-O7 -1°; C5-C6-O8-H18 180° | 0.00
2: C1-O2-C3-C4 -177°; O2-C3-C4-C5 8°; C3-C4-C5-C6 66°; C4-C5-C6-O7 16°; C5-C6-O8-H18 -178° | 0.57
3: C1-O2-C3-C4 -173°; O2-C3-C4-C5 94°; C3-C4-C5-C6 -61°; C4-C5-C6-O7 107°; C5-C6-O8-H18 178° | 4.14
4: C1-O2-C3-C4 -176°; O2-C3-C4-C5 93°; C3-C4-C5-C6 -67°; C4-C5-C6-O7 -72°; C5-C6-O8-H18 -178° | 5.51
5: C1-O2-C3-C4 178°; O2-C3-C4-C5 -96°; C3-C4-C5-C6 -180°; C4-C5-C6-O7 138°; C5-C6-O8-H18 -178° | 5.56

**CO/C(CCC(=O)O)=N\O**

1: C1-O2-C3-C4 140°; O2-C3-C4-C5 -63°; C3-C4-C5-C6 -58°; C4-C5-C6-O7 98°; C5-C6-O8-H18 176° | 0.00
2: C1-O2-C3-C4 148°; O2-C3-C4-C5 60°; C3-C4-C5-C6 -176°; C4-C5-C6-O7 7°; C5-C6-O8-H18 -179° | 0.58
3: C1-O2-C3-C4 1°; O2-C3-C4-C5 180°; C3-C4-C5-C6 180°; C4-C5-C6-O7 -2°; C5-C6-O8-H18 180° | 1.00
4: C1-O2-C3-C4 14°; O2-C3-C4-C5 179°; C3-C4-C5-C6 180°; C4-C5-C6-O7 1°; C5-C6-O8-H18 -180° | 1.64
5: C1-O2-C3-C4 -142°; O2-C3-C4-C5 36°; C3-C4-C5-C6 56°; C4-C5-C6-O7 -2°; C5-C6-O8-H18 180° | 1.94

**C=CC[C@@H](CCl)N=O**

1: C1-C2-C3-C4 -117°; C2-C3-C4-C5 68°; C3-C4-C5-Cl6 -175°; C3-C4-N7-O8 102° | 0.00
2: C1-C2-C3-C4 107°; C2-C3-C4-C5 55°; C3-C4-C5-Cl6 56°; C3-C4-N7-O8 3° | 0.80
3: C1-C2-C3-C4 119°; C2-C3-C4-C5 175°; C3-C4-C5-Cl6 -177°; C3-C4-N7-O8 107° | 1.78
4: C1-C2-C3-C4 116°; C2-C3-C4-C5 174°; C3-C4-C5-Cl6 -68°; C3-C4-N7-O8 105° | 2.74
5: C1-C2-C3-C4 113°; C2-C3-C4-C5 -53°; C3-C4-C5-Cl6 -64°; C3-C4-N7-O8 120° | 3.00

**O=C(OC[N+](=O)[O-])C(O)O**

1: O1-C2-O3-C4 6°; C2-O3-C4-N5 76°; O3-C4-N5-O6 -5°; O1-C2-C8-O9 -108°; C2-C8-O9-H14 61°; hydrogen bond O10-H···O1 2.13 Å | 0.00
2: O1-C2-O3-C4 3°; C2-O3-C4-N5 79°; O3-C4-N5-O6 175°; O1-C2-C8-O9 22°; C2-C8-O9-H14 -40° | 0.31
3: O1-C2-O3-C4 -3°; C2-O3-C4-N5 -79°; O3-C4-N5-O6 5°; O1-C2-C8-O9 -105°; C2-C8-O9-H14 82°; hydrogen bond O10-H···O1 2.10 Å | 0.61

**C=C[C@@H](O/C=C/F)C1CC1**

1: C1-C2-C3-O4 -7°; C2-C3-O4-C5 -80°; C3-O4-C5-C6 9°; C2-C3-C8-C9 84° | 0.00
2: C1-C2-C3-O4 121°; C2-C3-O4-C5 -68°; C3-O4-C5-C6 -147°; C2-C3-C8-C9 86° | 0.42
3: C1-C2-C3-O4 122°; C2-C3-O4-C5 -70°; C3-O4-C5-C6 -146°; C2-C3-C8-C9 -157° | 1.12
4: C1-C2-C3-O4 144°; C2-C3-O4-C5 -73°; C3-O4-C5-C6 3°; C2-C3-C8-C9 -31° | 1.72
5: C1-C2-C3-O4 -137°; C2-C3-O4-C5 -163°; C3-O4-C5-C6 -143°; C2-C3-C8-C9 85° | 2.64